## Computed bonds broken and formed (gas phase, 298.15 K, bond dissociation enthalpies in kcal/mol, ±0.5 kcal/mol)

CS(=O)(=O)CNCCO + C -> CCNCS(C)(=O)=O + CO
Broken: C-C in CS(=O)(=O)CNCCO 80.5, C-H in C 104.7
Formed: C-C in CCNCS(C)(=O)=O 82.4, C-H in CO 96.0
ΔH = 185.2 - 178.4 = 6.8 kcal/mol